Calculated positions (Å) and forces (kJ/mol/Å, ±0.9), a distorted molecule. Atoms in the order of the SMILES, hydrogens last

**C=C[C@@H](C#CC)O/C=C\CN**

Energy above the relaxed shape: 55.5 kJ/mol

| atom | x (Å) | y (Å) | z (Å) | Fx (kJ/mol/Å) | Fy (kJ/mol/Å) | Fz (kJ/mol/Å) |
| --- | --- | --- | --- | --- | --- | --- |
| C1 | -0.720 | -2.198 | -2.614 | -43.8 | 160.6 | 71.6 |
| C2 | -0.341 | -0.895 | -2.554 | -0.9 | -203.9 | -67.8 |
| C3 | -0.728 | 0.041 | -1.477 | 55.0 | 13.6 | 102.5 |
| C4 | -1.470 | -0.560 | -0.351 | 110.2 | 100.8 | -218.9 |
| C5 | -2.093 | -1.006 | 0.552 | -83.3 | -126.2 | 172.8 |
| C6 | -2.804 | -1.615 | 1.668 | -94.2 | 321.2 | 114.4 |
| O7 | 0.507 | 0.603 | -1.002 | 10.8 | 108.4 | 74.1 |
| C8 | 0.375 | 1.747 | -0.167 | -332.4 | -205.7 | -342.6 |
| C9 | 1.300 | 2.136 | 0.618 | 289.5 | -72.7 | 136.5 |
| C10 | 2.617 | 1.451 | 0.853 | -64.3 | -78.9 | 57.4 |
| N11 | 2.841 | 1.215 | 2.322 | -67.0 | 203.9 | -186.3 |
| H12 | -0.494 | -2.800 | -3.458 | 35.2 | -37.5 | -44.5 |
| H13 | -1.386 | -2.620 | -1.855 | 33.3 | 16.4 | -22.5 |
| H14 | 0.317 | -0.507 | -3.338 | -31.2 | 8.5 | 35.3 |
| H15 | -1.311 | 0.833 | -1.922 | -39.2 | 45.1 | -8.9 |
| H16 | -2.516 | -2.577 | 1.928 | 60.9 | -174.9 | 8.4 |
| H17 | -2.633 | -0.968 | 2.614 | -31.6 | -93.1 | -142.0 |
| H18 | -3.886 | -1.575 | 1.457 | 39.3 | -18.8 | 21.0 |
| H19 | -0.586 | 2.278 | -0.332 | 70.6 | -30.8 | 26.9 |
| H20 | 1.117 | 2.989 | 1.160 | -28.8 | 183.7 | 113.9 |
| H21 | 2.642 | 0.523 | 0.268 | -2.5 | 11.3 | 11.9 |
| H22 | 3.388 | 2.080 | 0.462 | 65.2 | 42.9 | 2.5 |
| H23 | 3.714 | 0.795 | 2.443 | 132.8 | -79.8 | 30.3 |
| H24 | 2.130 | 0.617 | 2.636 | -83.8 | -93.9 | 54.2 |